Computed bond lengths and angles of CN[C@H]1CCC[C@@H]2CC[C@H](C(C)(C)C)[C@H]2CC1 (isolated molecules, atoms numbered as in the SMILES, hydrogens last)

{"bond": "C1-N2", "length_angstrom": 1.455}
{"bond": "N2-C3", "length_angstrom": 1.465}
{"bond": "C3-C4", "length_angstrom": 1.528}
{"bond": "C4-C5", "length_angstrom": 1.531}
{"bond": "C5-C6", "length_angstrom": 1.534}
{"bond": "C6-C7", "length_angstrom": 1.538}
{"bond": "C7-C8", "length_angstrom": 1.525}
{"bond": "C8-C9", "length_angstrom": 1.524}
{"bond": "C9-C10", "length_angstrom": 1.549}
{"bond": "C10-C11", "length_angstrom": 1.548}
{"bond": "C11-C12", "length_angstrom": 1.529}
{"bond": "C11-C13", "length_angstrom": 1.530}
{"bond": "C11-C14", "length_angstrom": 1.530}
{"bond": "C10-C15", "length_angstrom": 1.554}
{"bond": "C15-C16", "length_angstrom": 1.522}
{"bond": "C16-C17", "length_angstrom": 1.527}
{"bond": "C17-C3", "length_angstrom": 1.539}
{"bond": "C15-C7", "length_angstrom": 1.537}
{"bond": "C1-H18", "length_angstrom": 1.099}
{"bond": "C1-H19", "length_angstrom": 1.088}
{"bond": "C1-H20", "length_angstrom": 1.089}
{"bond": "N2-H21", "length_angstrom": 1.012}
{"bond": "C3-H22", "length_angstrom": 1.104}
{"bond": "C4-H23", "length_angstrom": 1.094}
{"bond": "C4-H24", "length_angstrom": 1.095}
{"bond": "C5-H25", "length_angstrom": 1.093}
{"bond": "C5-H26", "length_angstrom": 1.092}
{"bond": "C6-H27", "length_angstrom": 1.093}
{"bond": "C6-H28", "length_angstrom": 1.091}
{"bond": "C7-H29", "length_angstrom": 1.097}
{"bond": "C8-H30", "length_angstrom": 1.095}
{"bond": "C8-H31", "length_angstrom": 1.090}
{"bond": "C9-H32", "length_angstrom": 1.091}
{"bond": "C9-H33", "length_angstrom": 1.089}
{"bond": "C10-H34", "length_angstrom": 1.095}
{"bond": "C12-H35", "length_angstrom": 1.091}
{"bond": "C12-H36", "length_angstrom": 1.091}
{"bond": "C12-H37", "length_angstrom": 1.090}
{"bond": "C13-H38", "length_angstrom": 1.091}
{"bond": "C13-H39", "length_angstrom": 1.091}
{"bond": "C13-H40", "length_angstrom": 1.090}
{"bond": "C14-H41", "length_angstrom": 1.091}
{"bond": "C14-H42", "length_angstrom": 1.091}
{"bond": "C14-H43", "length_angstrom": 1.090}
{"bond": "C15-H44", "length_angstrom": 1.092}
{"bond": "C16-H45", "length_angstrom": 1.092}
{"bond": "C16-H46", "length_angstrom": 1.094}
{"bond": "C17-H47", "length_angstrom": 1.090}
{"bond": "C17-H48", "length_angstrom": 1.090}

{"angle": "C1-N2-C3", "value_degrees": 112.9}
{"angle": "N2-C3-C4", "value_degrees": 107.3}
{"angle": "N2-C3-C17", "value_degrees": 109.4}
{"angle": "C4-C3-C17", "value_degrees": 113.6}
{"angle": "C3-C4-C5", "value_degrees": 119.3}
{"angle": "C4-C5-C6", "value_degrees": 115.9}
{"angle": "C5-C6-C7", "value_degrees": 116.8}
{"angle": "C6-C7-C8", "value_degrees": 113.2}
{"angle": "C6-C7-C15", "value_degrees": 117.8}
{"angle": "C8-C7-C15", "value_degrees": 102.3}
{"angle": "C7-C8-C9", "value_degrees": 103.1}
{"angle": "C8-C9-C10", "value_degrees": 105.0}
{"angle": "C9-C10-C11", "value_degrees": 113.5}
{"angle": "C9-C10-C15", "value_degrees": 105.1}